# Conformers (computed, isolated molecules, atoms numbered as in the SMILES, hydrogens last, from a machine-learned potential, ±0.1 kcal/mol)

## C=Cc1ccc2cccc([N+](=O)[O-])c2c1

conformer: shape | energy above the lowest (kcal/mol)
1: C1-C2-C3-C4 4°; C9-C10-N11-O12 -34° | 0.00
2: C1-C2-C3-C4 -157°; C9-C10-N11-O12 144° | 0.68

## C=Cc1cccc2ccc(C(C)=O)cc12

1: C1-C2-C3-C4 40°; C9-C10-C11-C12 180° | 0.00
2: C1-C2-C3-C4 -37°; C9-C10-C11-C12 4° | 0.55

## C=Cc1cccc2ccc(F)cc12

conformer: shape; energy above the lowest (kcal/mol)
1: C1-C2-C3-C4 38°; 0.00
2: C1-C2-C3-C4 -1°; 1.07